Electron affinities of radicals, calculated (isolated molecules, 298.15 K, ±0.5 kcal/mol):

radical,anion,electron affinity (kcal/mol)
CCc1noc(C(N)(F)N[NH])n1,CCc1noc(C(N)(F)N[NH-])n1,23.6
CCc1nsc(N[NH])n1,CCc1nsc(N[NH-])n1,31.6
CCc1nsc([N]N)n1,CCc1nsc([N-]N)n1,45.7
CCc1nsc([O])n1,CCc1nsc([O-])n1,74.9
CCc1noc([O])n1,CCc1noc([O-])n1,77.9